Tautomeric equilibria, computed (gas phase, 298.15 K, ±1.9 kJ/mol)

tautomer A	tautomer B	ΔH (A to B) (kJ/mol)	ΔG (A to B) (kJ/mol)	B at equilibrium (%)
C#CCOC(O)=NCSC	C#CCOC(=O)NCSC	-75	-79	>99